Computed positions (Å) and forces (eV/Å, ±0.009), one bond to hydrogen stretched or pressed. Atoms in the order of the SMILES, hydrogens last

| molecule | bond | relaxed length (Å) | length (Å) | force on H, away from its neighbour (eV/Å) | energy above the relaxed shape (eV) |
| --- | --- | --- | --- | --- | --- |
| CC(=O)N/C=C(\C1CCC1)C1CC1 | N4–H17 | 1.00 | 0.88 | 8.32 | 0.44 |

CC(=O)N/C=C(\C1CCC1)C1CC1

atom x y z Fx Fy Fz
C1 -0.74 -1.61 3.97 0.02 0.00 -0.01
C2 -1.48 -1.22 2.71 -0.15 0.02 -0.08
O3 -2.66 -1.43 2.56 0.05 -0.01 0.03
N4 -0.71 -0.59 1.77 -7.95 -0.92 -1.40
C5 -1.23 -0.15 0.55 -0.07 0.01 -0.04
C6 -0.50 0.49 -0.37 -0.05 -0.02 0.00
C7 0.95 0.79 -0.13 0.02 -0.01 0.04
C8 2.01 -0.34 -0.27 -0.01 -0.01 0.03
C9 3.00 0.72 -0.79 0.03 0.00 -0.02
C10 1.78 1.59 -1.16 -0.01 0.00 0.00
C11 -1.09 0.89 -1.68 0.01 0.00 0.02
C12 -0.94 -0.01 -2.88 -0.02 -0.01 0.02
C13 -2.29 0.21 -2.25 0.02 -0.01 0.01
H14 -1.07 -2.60 4.27 0.00 0.00 -0.01
H15 0.34 -1.60 3.85 0.01 0.01 -0.01
H16 -1.01 -0.91 4.76 -0.01 0.01 0.01
H17 0.15 -0.49 1.92 8.14 0.92 1.48
H18 -2.28 -0.37 0.43 -0.01 0.00 -0.01
H19 1.07 1.27 0.85 0.00 -0.02 0.00
H20 2.28 -0.91 0.63 -0.01 0.01 -0.01
H21 1.71 -1.04 -1.05 0.00 0.00 -0.01
H22 3.57 1.16 0.02 0.00 0.00 0.00
H23 3.68 0.43 -1.59 -0.01 0.01 0.01
H24 1.44 1.38 -2.17 0.00 0.00 -0.01
H25 1.86 2.67 -1.02 0.00 0.01 0.00
H26 -1.00 1.95 -1.90 0.00 -0.01 0.00
H27 -0.48 -0.97 -2.72 0.00 0.00 0.00
H28 -0.75 0.44 -3.84 0.01 0.01 -0.02
H29 -3.00 0.82 -2.78 -0.01 0.01 -0.01
H30 -2.73 -0.61 -1.70 0.00 0.00 0.01